# Geometry and vibrations (calculated, gas phase, Å, at the energy minimum)

## C=C(C)CNC(=O)CNC(C)=O, C8H14N2O2

Harmonic vibrations (cm^-1): 25, 40, 55, 61, 70, 96, 133, 181, 233, 259, 267, 309, 366, 399, 434, 441, 461, 545, 603, 635, 643, 700, 732, 794, 835, 854, 894, 920, 987, 997, 1007, 1030, 1059, 1063, 1089, 1109, 1132, 1253, 1283, 1307, 1316, 1326, 1376, 1388, 1409, 1416, 1453, 1472, 1477, 1480, 1489, 1494, 1499, 1559, 1589, 1708, 1723, 1748, 3032, 3059, 3061, 3082, 3093, 3115, 3129, 3142, 3144, 3152, 3158, 3231, 3527, 3664
Zero-point energy: 579 kJ/mol
Entropy at 298.15 K (vibrations below 60 cm^-1 counted as 60): 495.0 J/(mol K)
Rotational constants (GHz): 1.174, 0.650, 0.516

26
C8H14N2O2
C -0.1381 -0.7128 -3.3295
C -0.5361 0.0165 -2.2859
C -1.7500 -0.3186 -1.4734
C 0.2239 1.2492 -1.8723
N 0.6761 1.1895 -0.4951
C 0.0015 1.7983 0.5049
O -0.9648 2.5275 0.3470
C 0.5418 1.4804 1.8963
N 0.2173 0.1263 2.3057
C 0.9699 -0.9319 1.9216
C 0.5165 -2.2827 2.4069
O 1.9616 -0.7969 1.2158
H -0.6912 -1.5849 -3.6500
H 0.7481 -0.4497 -3.8911
H -2.4396 0.5257 -1.4452
H -2.2640 -1.1878 -1.8779
H -1.4738 -0.5300 -0.4386
H 1.0845 1.3939 -2.5240
H -0.4201 2.1254 -1.9451
H 1.3856 0.5192 -0.2277
H 1.6252 1.5865 1.9176
H 0.0883 2.1778 2.5930
H -0.6331 -0.0363 2.8123
H -0.3351 -2.2311 3.0813
H 1.3499 -2.7649 2.9115
H 0.2554 -2.8886 1.5418

## O=C1NC(=O)[C@@H](F)[C@H]1S, C4H4FNO2S

Harmonic vibrations (cm^-1): 59, 130, 185, 211, 234, 272, 351, 438, 518, 610, 641, 656, 730, 752, 769, 901, 951, 963, 1018, 1123, 1193, 1242, 1271, 1310, 1342, 1370, 1379, 1823, 1863, 2718, 3066, 3141, 3618
Zero-point energy: 220 kJ/mol
Entropy at 298.15 K (vibrations below 60 cm^-1 counted as 60): 379.4 J/(mol K)
Rotational constants (GHz): 2.158, 1.226, 0.855

13
C4H4FNO2S
O -0.6101 -0.5556 -2.3312
C -0.3420 -0.4873 -1.1663
N 0.4062 -1.4209 -0.4564
C 0.6626 -1.0799 0.8571
O 1.2129 -1.7609 1.6782
C 0.1578 0.3563 1.0339
F 1.2693 1.1683 0.9129
C -0.7863 0.5639 -0.1449
S -0.9663 2.2387 -0.7588
H 0.7320 -2.2793 -0.8718
H -0.2857 0.5264 2.0100
H -1.7908 0.2653 0.1647
H 0.3404 2.4649 -0.9275

## Fc1cccc(F)n1, C5H3F2N

Harmonic vibrations (cm^-1): 213, 247, 354, 467, 506, 550, 573, 678, 737, 751, 811, 887, 1003, 1012, 1019, 1088, 1156, 1268, 1308, 1345, 1491, 1494, 1639, 1659, 3208, 3238, 3240
Zero-point energy: 191 kJ/mol
Entropy at 298.15 K (vibrations below 60 cm^-1 counted as 60): 317.0 J/(mol K)
Rotational constants (GHz): 3.775, 1.917, 1.271

11
C5H3F2N
F 1.3607 0.7333 -2.2639
C 0.6817 0.4433 -1.1584
C 0.6703 -0.8658 -0.7085
C -0.0535 -1.1145 0.4499
C -0.7151 -0.0739 1.0881
C -0.6028 1.1767 0.5055
F -1.2201 2.2058 1.0768
N 0.0709 1.4563 -0.5871
H 1.2016 -1.6351 -1.2441
H -0.1028 -2.1152 0.8530
H -1.2910 -0.2109 1.9886

## Cc1cccc(C(F)(F)F)c1/C=N\O, C9H8F3NO

Harmonic vibrations (cm^-1): 42, 54, 76, 110, 139, 173, 204, 225, 266, 325, 334, 366, 405, 451, 486, 505, 512, 562, 589, 623, 631, 713, 735, 786, 806, 860, 887, 908, 933, 951, 1000, 1026, 1066, 1105, 1147, 1175, 1195, 1212, 1220, 1286, 1316, 1334, 1356, 1382, 1419, 1481, 1492, 1506, 1518, 1631, 1649, 1699, 3047, 3118, 3135, 3181, 3186, 3203, 3226, 3838
Zero-point energy: 418 kJ/mol
Entropy at 298.15 K (vibrations below 60 cm^-1 counted as 60): 467.9 J/(mol K)
Rotational constants (GHz): 0.936, 0.654, 0.448

22
C9H8F3NO
C 0.8830 2.0485 1.1191
C 0.3605 1.1873 0.0056
C -0.0297 1.7632 -1.2028
C -0.5108 0.9916 -2.2503
C -0.6050 -0.3860 -2.1079
C -0.2153 -0.9761 -0.9132
C -0.3203 -2.4687 -0.7591
F -0.7773 -3.0601 -1.8653
F 0.8735 -3.0226 -0.4872
F -1.1415 -2.8125 0.2391
C 0.2598 -0.2021 0.1527
C 0.6943 -0.8420 1.4207
N 0.1047 -0.7706 2.5509
O -1.0666 -0.0113 2.4791
H 0.2118 2.0116 1.9756
H 0.9734 3.0813 0.7904
H 1.8626 1.7090 1.4544
H 0.0490 2.8359 -1.3180
H -0.8089 1.4597 -3.1772
H -0.9764 -0.9992 -2.9142
H 1.5906 -1.4483 1.4357
H -1.4114 -0.0888 3.3718